**Conformers (calculated, gas phase, atoms numbered as in the SMILES, hydrogens last, ±0.004 eV)**

O=C(O)c1cccc(NCCc2ccccc2)c1:

conformer: shape, relative energy (eV)
1: O1-C2-O3-H19 0°; O1-C2-C4-C5 177°; C7-C8-N9-C10 -158°; C8-N9-C10-C11 64°; N9-C10-C11-C12 58°, 0.000
2: O1-C2-O3-H19 0°; O1-C2-C4-C5 177°; C7-C8-N9-C10 -27°; C8-N9-C10-C11 -64°; N9-C10-C11-C12 -59°, 0.013
3: O1-C2-O3-H19 1°; O1-C2-C4-C5 2°; C7-C8-N9-C10 26°; C8-N9-C10-C11 64°; N9-C10-C11-C12 58°, 0.020
4: O1-C2-O3-H19 0°; O1-C2-C4-C5 179°; C7-C8-N9-C10 164°; C8-N9-C10-C11 -175°; N9-C10-C11-C12 60°, 0.022
5: O1-C2-O3-H19 0°; O1-C2-C4-C5 -179°; C7-C8-N9-C10 165°; C8-N9-C10-C11 -177°; N9-C10-C11-C12 60°, 0.022

O=C(O)c1cccc(NCO)c1:

1: O1-C2-O3-H13 0°; O1-C2-C4-C5 -2°; C7-C8-N9-C10 -159°; C8-N9-C10-O11 66°; N9-C10-O11-H20 -65°, 0.000
2: O1-C2-O3-H13 0°; O1-C2-C4-C5 -178°; C7-C8-N9-C10 21°; C8-N9-C10-O11 68°; N9-C10-O11-H20 -62°, 0.003
3: O1-C2-O3-H13 0°; O1-C2-C4-C5 1°; C7-C8-N9-C10 23°; C8-N9-C10-O11 66°; N9-C10-O11-H20 -63°, 0.009
4: O1-C2-O3-H13 0°; O1-C2-C4-C5 1°; C7-C8-N9-C10 158°; C8-N9-C10-O11 82°; N9-C10-O11-H20 48°, 0.019
5: O1-C2-O3-H13 0°; O1-C2-C4-C5 -179°; C7-C8-N9-C10 -168°; C8-N9-C10-O11 66°; N9-C10-O11-H20 -165°, 0.062

O=CCNc1cccc(Br)c1:

1: O1-C2-C3-N4 6°; C2-C3-N4-C5 -163°; C3-N4-C5-C6 164°, 0.000
2: O1-C2-C3-N4 6°; C2-C3-N4-C5 -163°; C3-N4-C5-C6 -18°, 0.011
3: O1-C2-C3-N4 -154°; C2-C3-N4-C5 80°; C3-N4-C5-C6 -17°, 0.085
4: O1-C2-C3-N4 156°; C2-C3-N4-C5 -81°; C3-N4-C5-C6 -166°, 0.093

O=CCNc1cccc(C(=O)O)c1:

1: O1-C2-C3-N4 -6°; C2-C3-N4-C5 163°; C3-N4-C5-C6 -164°; C8-C9-C10-O11 -1°; C9-C10-O12-H21 180°, 0.000
2: O1-C2-C3-N4 -6°; C2-C3-N4-C5 161°; C3-N4-C5-C6 19°; C8-C9-C10-O11 179°; C9-C10-O12-H21 180°, 0.009
3: O1-C2-C3-N4 6°; C2-C3-N4-C5 -163°; C3-N4-C5-C6 -18°; C8-C9-C10-O11 0°; C9-C10-O12-H21 180°, 0.012

O=Cc1cccc(NCCl)c1:

1: O1-C2-C3-C4 -179°; C6-C7-N8-C9 -11°; C7-N8-C9-Cl10 -68°, 0.000
2: O1-C2-C3-C4 -178°; C6-C7-N8-C9 -169°; C7-N8-C9-Cl10 68°, 0.005
3: O1-C2-C3-C4 -1°; C6-C7-N8-C9 11°; C7-N8-C9-Cl10 67°, 0.023
4: O1-C2-C3-C4 -180°; C6-C7-N8-C9 166°; C7-N8-C9-Cl10 -175°, 0.200

O=[N+]([O-])CNc1cccc(Br)c1:

1: O1-N2-C4-N5 29°; N2-C4-N5-C6 65°; C4-N5-C6-C7 12°, 0.000
2: O1-N2-C4-N5 27°; N2-C4-N5-C6 66°; C4-N5-C6-C7 -169°, 0.005
3: O1-N2-C4-N5 23°; N2-C4-N5-C6 -168°; C4-N5-C6-C7 163°, 0.175